## Computed geometry and vibrations (isolated molecules, Å, at the energy minimum)

### C=CC[C@@]12N[C@](F)(C(F)F)C[C@]1(OC(F)(F)F)CCCS2, C12H15F6NOS

Vibrational wavenumbers, cm⁻¹: 44, 54, 57, 64, 79, 87, 98, 117, 140, 157, 194, 206, 238, 244, 255, 269, 288, 325, 329, 344, 375, 400, 420, 424, 448, 480, 487, 522, 523, 562, 573, 584, 618, 632, 638, 699, 704, 720, 798, 813, 842, 864, 884, 914, 924, 932, 946, 952, 958, 1008, 1024, 1030, 1057, 1072, 1081, 1118, 1136, 1139, 1147, 1178, 1184, 1200, 1210, 1227, 1240, 1252, 1258, 1280, 1294, 1313, 1318, 1322, 1341, 1350, 1366, 1395, 1402, 1403, 1420, 1455, 1468, 1472, 1481, 1487, 1492, 1500, 1690, 3042, 3042, 3046, 3052, 3088, 3099, 3102, 3108, 3111, 3120, 3144, 3171, 3181, 3238, 3602
Zero-point energy: 170.4 kcal/mol
Entropy at 298.15 K (vibrations below 60 cm^-1 counted as 60): 606.8 J/(mol K)
Rotational constants (GHz): 0.317, 0.258, 0.216

36
C12H15F6NOS
C -2.2606 2.3884 2.3385
C -0.9879 2.2166 1.9832
C -0.5709 1.8123 0.6008
C -0.1192 0.3532 0.5345
N -1.1602 -0.5438 0.9603
C -1.0333 -1.8334 0.3820
F -2.2284 -2.2108 -0.2120
C -0.7188 -2.9066 1.4132
F -0.6760 -4.1247 0.8295
F -1.6924 -2.9324 2.3557
C 0.0594 -1.6931 -0.6769
C 0.1814 -0.1831 -0.8881
O -0.9785 0.2668 -1.6499
C -1.0239 0.1891 -2.9819
F -2.2869 0.3000 -3.3552
F -0.3412 1.1743 -3.5856
F -0.5415 -0.9588 -3.4763
C 1.4667 0.3251 -1.5311
C 2.7418 0.1020 -0.7258
C 2.6783 0.7768 0.6304
S 1.3520 0.0686 1.6289
H -2.5281 2.6675 3.3475
H -3.0642 2.2566 1.6258
H -0.2035 2.3471 2.7184
H 0.2466 2.4488 0.2533
H -1.4078 1.9306 -0.0842
H -1.4883 -0.4715 1.9105
H 0.2354 -2.7138 1.9036
H 1.0005 -2.0846 -0.2959
H -0.2094 -2.2315 -1.5780
H 1.3450 1.3953 -1.7105
H 1.5743 -0.1458 -2.5075
H 2.9365 -0.9627 -0.5913
H 3.5763 0.5104 -1.2994
H 2.5371 1.8542 0.5298
H 3.5896 0.6128 1.2037

### CC(C)(C)N(C(=O)c1c[nH]cn1)[C@@H](O)OC(=O)n1cnc(O)n1, C12H16N6O5

Vibrational wavenumbers, cm⁻¹: 13, 24, 28, 43, 60, 72, 81, 107, 134, 148, 154, 198, 205, 220, 233, 249, 267, 288, 295, 316, 320, 347, 374, 401, 409, 417, 429, 446, 503, 522, 537, 560, 565, 618, 641, 649, 681, 740, 760, 762, 764, 775, 794, 810, 822, 850, 867, 905, 918, 940, 943, 949, 954, 970, 997, 1008, 1040, 1051, 1060, 1094, 1123, 1148, 1181, 1208, 1214, 1229, 1248, 1251, 1270, 1279, 1306, 1325, 1342, 1366, 1387, 1400, 1406, 1422, 1432, 1446, 1456, 1476, 1481, 1491, 1504, 1507, 1522, 1522, 1534, 1538, 1551, 1604, 1655, 1710, 1822, 3030, 3044, 3049, 3101, 3114, 3123, 3134, 3141, 3179, 3204, 3272, 3286, 3301, 3405, 3676, 3830
Zero-point energy: 190.9 kcal/mol
Entropy at 298.15 K (vibrations below 60 cm^-1 counted as 60): 634.8 J/(mol K)
Rotational constants (GHz): 0.413, 0.200, 0.161

39
C12H16N6O5
C 0.6858 3.3937 -1.7819
C 1.0055 1.8996 -1.8421
C 0.3347 1.2397 -3.0434
C 2.5294 1.7857 -1.9642
N 0.5613 1.2381 -0.5751
C -0.7050 1.4908 -0.0788
O -1.5720 2.0562 -0.7245
C -1.0044 1.0818 1.3115
C -2.2636 0.8495 1.7890
N -2.0931 0.4839 3.0940
C -0.7637 0.5069 3.3606
N -0.0745 0.8711 2.3075
C 1.2850 0.0508 -0.1800
O 2.1114 0.1740 0.8944
O 0.2709 -0.9637 0.1030
C 0.6452 -2.2117 -0.0850
O 1.6055 -2.6278 -0.6699
N -0.2924 -3.0880 0.5001
C -0.2820 -4.4358 0.3919
N -1.2757 -4.9537 1.0719
C -1.8749 -3.8429 1.5941
O -2.9506 -3.9223 2.3802
N -1.3388 -2.6870 1.2912
H 1.1248 3.8730 -2.6561
H 1.1320 3.8360 -0.8908
H -0.3802 3.5865 -1.7771
H 0.6923 1.6960 -3.9669
H -0.7447 1.3559 -2.9859
H 0.5752 0.1755 -3.0791
H 3.0200 2.0893 -1.0406
H 2.8531 2.4499 -2.7634
H 2.8689 0.7858 -2.2281
H -3.2221 0.9017 1.3096
H -2.8169 0.1994 3.7279
H -0.3579 0.2615 4.3258
H 1.8683 -0.3120 -1.0140
H 1.5545 0.5275 1.6229
H 0.4590 -4.9596 -0.1850
H -3.1701 -4.8554 2.4560

### CC(C)(C)[C@@H]1CCNCC[C@@H]1CN, C11H24N2

Vibrational wavenumbers, cm⁻¹: 52, 68, 106, 155, 188, 199, 217, 227, 256, 272, 287, 298, 316, 328, 336, 364, 393, 402, 429, 440, 495, 549, 589, 610, 708, 748, 791, 820, 854, 889, 898, 914, 941, 949, 954, 958, 977, 1001, 1028, 1040, 1043, 1081, 1084, 1109, 1122, 1153, 1171, 1184, 1219, 1241, 1257, 1267, 1274, 1289, 1306, 1334, 1338, 1362, 1364, 1381, 1385, 1393, 1400, 1402, 1407, 1414, 1429, 1436, 1479, 1487, 1490, 1491, 1494, 1498, 1504, 1513, 1514, 1518, 1525, 1536, 1657, 2990, 3011, 3022, 3023, 3026, 3027, 3031, 3032, 3033, 3040, 3071, 3074, 3079, 3093, 3095, 3098, 3100, 3107, 3108, 3114, 3116, 3494, 3532, 3582
Zero-point energy: 218.0 kcal/mol
Entropy at 298.15 K (vibrations below 60 cm^-1 counted as 60): 485.6 J/(mol K)
Rotational constants (GHz): 0.984, 0.634, 0.505

37
C11H24N2
C 2.4242 0.5818 0.5407
C 1.0751 1.1765 0.9445
C 1.0633 1.3469 2.4663
C 0.9575 2.5798 0.3410
C -0.1397 0.3174 0.4798
C -0.3645 -0.9297 1.3416
C -1.5976 -1.7886 0.9755
N -2.7142 -1.1424 0.3047
C -2.5529 -0.9498 -1.1311
C -1.5705 0.1199 -1.6071
C -0.1499 0.0276 -1.0393
C 0.5508 -1.2688 -1.4519
N 0.7762 -1.2617 -2.8992
H 2.5411 0.5407 -0.5424
H 3.2297 1.2044 0.9341
H 2.5584 -0.4237 0.9407
H 1.8090 2.0876 2.7587
H 0.0895 1.6969 2.8147
H 1.2988 0.4190 2.9854
H 1.7988 3.1962 0.6608
H 0.9550 2.5682 -0.7480
H 0.0391 3.0657 0.6754
H -1.0035 0.9676 0.6630
H -0.4865 -0.6025 2.3731
H 0.5216 -1.5709 1.3310
H -1.3028 -2.6232 0.3397
H -1.9731 -2.2368 1.8974
H -2.9712 -0.2781 0.7620
H -3.5345 -0.7169 -1.5481
H -2.2719 -1.9195 -1.5478
H -1.9700 1.1056 -1.3490
H -1.5233 0.0684 -2.6967
H 0.4147 0.8285 -1.5264
H 1.4717 -1.3919 -0.8767
H -0.0754 -2.1309 -1.2290
H 1.4331 -0.5302 -3.1418
H 1.1938 -2.1335 -3.1956